## Computed conformers of CC(C)(Cl)CCl (gas phase, atoms numbered as in the SMILES, hydrogens last, machine-learned potential, ±0.1 kcal/mol)

conformer: shape; ΔE (kcal/mol)
1: C1-C2-C5-Cl6 64°; 0.00
2: C1-C2-C5-Cl6 55°; 1.50